Bonds broken and formed, calculated (isolated molecules, 298.15 K, bond dissociation enthalpies in kJ/mol, ±3 kJ/mol)

CS(=O)(=O)c1cscc1Cc1ccccc1 + chlorine, ClCl → CS(=O)(=O)c1cscc1CCl + chlorobenzene, Clc1ccccc1: ΔH -75.2 kJ/mol
  broken: C-C in CS(=O)(=O)c1cscc1Cc1ccccc1 393.2, Cl-Cl in chlorine, ClCl 242.0
  formed: C-Cl in CS(=O)(=O)c1cscc1CCl 305.0, C-Cl in chlorobenzene, Clc1ccccc1 405.4

O=C(Br)C(=O)[N+](=O)[O-] + ammonia, N → N[N+](=O)[O-] + O=CC(=O)Br: ΔH 37.2 kJ/mol
  broken: N-C in O=C(Br)C(=O)[N+](=O)[O-] 174.6, N-H in ammonia, N 448.6
  formed: N-N in N[N+](=O)[O-] 215.4, C-H in O=CC(=O)Br 370.6

NCC(=O)c1cccc(C(F)(F)F)c1 + water, O → O=C(CO)c1cccc(C(F)(F)F)c1 + ammonia, N: ΔH 8.6 kJ/mol
  broken: C-N in NCC(=O)c1cccc(C(F)(F)F)c1 336.9, O-H in water, O 496.4
  formed: C-O in O=C(CO)c1cccc(C(F)(F)F)c1 376.1, N-H in ammonia, N 448.6